**Computed reaction enthalpies from bond strengths (gas phase, 298.15 K, bond dissociation enthalpies in kJ/mol, machine-learned potential, ±2 kJ/mol)**

CC(CCl)C(C)(C)C + Cl → CC(CCl)C(C)(C)CCl + [H][H]: ΔH 65 kJ/mol
  broken: C-H in CC(CCl)C(C)(C)C 424, Cl-H in Cl 431
  formed: C-Cl in CC(CCl)C(C)(C)CCl 355, H-H in [H][H] 435